# Electron affinities of radicals, computed (gas phase, 298.15 K, from a machine-learned potential, ±1.8 kJ/mol)

| radical | anion | electron affinity (kJ/mol) |
| --- | --- | --- |
| C=C[N]C(C)C=C | C=C[N-]C(C)C=C | 130.2 |